**Enthalpies of isomers, computed (gas phase, 298.15 K)**

C11H5F3N2 (±3 kJ/mol):

{"isomer": "N#Cc1nc(C(F)(F)F)cc2ccccc12", "relative_enthalpy_kj_per_mol": 7}
{"isomer": "N#Cc1ccc2ccc(C(F)(F)F)cc2n1", "relative_enthalpy_kj_per_mol": 2}
{"isomer": "N#Cc1ccc2ccc(C(F)(F)F)nc2c1", "relative_enthalpy_kj_per_mol": 0}

C7H12O3S (±2 kJ/mol):

{"isomer": "CC#C[C@](O)(C[S@@](C)=O)OC", "relative_enthalpy_kj_per_mol": 241}
{"isomer": "C#CCC[C@H](O)[C@@H](O)[S@@](C)=O", "relative_enthalpy_kj_per_mol": 221}
{"isomer": "CC#CC[C@H](O)[C@@H](O)[S@@](C)=O", "relative_enthalpy_kj_per_mol": 204}
{"isomer": "CS(=O)(=O)C(=O)CC1CCC1", "relative_enthalpy_kj_per_mol": 119}
{"isomer": "C=C(C)CC(=O)[C@H](O)[S@@](C)=O", "relative_enthalpy_kj_per_mol": 116}
{"isomer": "CCC(=O)/C=C\\[C@H](O)[S@](C)=O", "relative_enthalpy_kj_per_mol": 105}
{"isomer": "CC(=O)C/C=C(/C)S(C)(=O)=O", "relative_enthalpy_kj_per_mol": 59}
{"isomer": "CSCC(=O)C[C@H](O)C(C)=O", "relative_enthalpy_kj_per_mol": 0}

C10H12 (±0.8 kJ/mol):

{"isomer": "C#CC/C=C\\C(=C)CC=C", "relative_enthalpy_kj_per_mol": 15}
{"isomer": "C#CC/C=C/C(=C)CC=C", "relative_enthalpy_kj_per_mol": 0}